# Proton affinities, calculated (isolated molecules, 298.15 K, ±2 kJ/mol)

## C#CC1CCC=C1C(=O)O

ion formed              atom  proton affinity (kJ/mol)
C#CC1CCC=C1C(O)=[OH+]   O     859.8
C#CC1CCC=C1C(=O)[OH2+]  O     774.5

## N#CN1CCC(C(F)(F)F)CC1

ion formed                 atom  proton affinity (kJ/mol)
[NH+]#CN1CCC(C(F)(F)F)CC1  N     851.9
N#C[NH+]1CCC(C(F)(F)F)CC1  N     792.1

## CC(=O)Oc1cc([N+](=O)[O-])on1

ion formed                        atom  proton affinity (kJ/mol)
CC(=O)Oc1cc([N+](=O)[O-])o[nH+]1  N     823.1
CC(=[OH+])Oc1cc([N+](=O)[O-])on1  O     785.3

## C=NOC(=O)CCF

ion formed        atom  proton affinity (kJ/mol)
C=[NH+]OC(=O)CCF  N     842.4
C=NOC(=[OH+])CCF  O     839.6
C=N[OH+]C(=O)CCF  O     752.6

## CC(=O)OC(C#N)NC(=O)c1ccccc1

ion formed                       atom  proton affinity (kJ/mol)
CC(=O)OC(C#N)NC(=[OH+])c1ccccc1  O     884.7

## COC(=O)CC(=O)C=CS(C)=O

ion formed                  atom  proton affinity (kJ/mol)
COC(=O)CC(=O)C=CS(C)=[OH+]  O     917.5
COC(=[OH+])CC(=O)C=CS(C)=O  O     904.7

## CSCC(N)CC(C)(C)C

ion formed             atom  proton affinity (kJ/mol)
CSCC([NH3+])CC(C)(C)C  N     954.9

## C1CCN(C2CC2)CC1

ion formed           atom  proton affinity (kJ/mol)
C1CC[NH+](C2CC2)CC1  N     969.1

## CC(=O)OCC=CC(=O)OO

ion formed              atom  proton affinity (kJ/mol)
CC(=[OH+])OCC=CC(=O)OO  O     857.0
CC(=O)OCC=CC(=[OH+])OO  O     856.3

## CS(=O)(=O)c1c(Cc2nnn[nH]2)c(O)cc2cc[nH]c12

ion formed                                      atom  proton affinity (kJ/mol)
CS(=O)(=O)c1c(Cc2[nH]nn[nH+]2)c(O)cc2cc[nH]c12  N     930.4
CS(=O)(=O)c1c(Cc2n[nH+]n[nH]2)c(O)cc2cc[nH]c12  N     913.2
CS(=O)(=O)c1c(Cc2nn[nH+][nH]2)c(O)cc2cc[nH]c12  N     861.3

## CC=CC(SC)C(O)Oc1nnco1

ion formed                 atom  proton affinity (kJ/mol)
CC=CC(SC)C(O)Oc1[nH+]nco1  N     918.6
CC=CC(SC)C(O)Oc1n[nH+]co1  N     891.5
CC=CC([SH+]C)C(O)Oc1nnco1  S     848.8